Computed bond lengths and angles (gas phase, atoms numbered as in the SMILES, hydrogens last)

C[C@]1(Sc2ccncc2)CCC[C@H](C#N)C1

| bond | length (Å) |
| --- | --- |
| C1-C2 | 1.521 |
| C2-S3 | 1.849 |
| S3-C4 | 1.772 |
| C4:C5 | 1.393 |
| C5:C6 | 1.390 |
| C6:N7 | 1.335 |
| N7:C8 | 1.335 |
| C8:C9 | 1.391 |
| C2-C10 | 1.534 |
| C10-C11 | 1.525 |
| C11-C12 | 1.523 |
| C12-C13 | 1.532 |
| C13-C14 | 1.464 |
| C14#N15 | 1.157 |
| C13-C16 | 1.531 |
| C16-C2 | 1.529 |
| C9:C4 | 1.393 |
| C1-H17 | 1.092 |
| C1-H18 | 1.089 |
| C1-H19 | 1.090 |
| C5-H20 | 1.080 |
| C6-H21 | 1.082 |
| C8-H22 | 1.082 |
| C9-H23 | 1.081 |
| C10-H24 | 1.095 |
| C10-H25 | 1.092 |
| C11-H26 | 1.092 |
| C11-H27 | 1.090 |
| C12-H28 | 1.093 |
| C12-H29 | 1.090 |
| C13-H30 | 1.093 |
| C16-H31 | 1.095 |
| C16-H32 | 1.091 |

| angle | value (degrees) |
| --- | --- |
| C1-C2-S3 | 110.2 |
| C1-C2-C10 | 109.9 |
| C1-C2-C16 | 109.9 |
| S3-C2-C10 | 104.9 |
| S3-C2-C16 | 111.6 |
| C10-C2-C16 | 110.2 |
| C2-S3-C4 | 102.2 |
| S3-C4-C5 | 120.8 |
| S3-C4-C9 | 121.3 |
| C5-C4-C9 | 117.9 |
| C4-C5-C6 | 118.8 |
| C5-C6-N7 | 123.8 |
| C6-N7-C8 | 116.9 |
| N7-C8-C9 | 123.8 |

C[C@]1(Sc2ncc(C(N)N)c(CO)n2)CSC[C@@H]1O

| bond | length (Å) |
| --- | --- |
| C1-C2 | 1.529 |
| C2-S3 | 1.827 |
| S3-C4 | 1.762 |
| C4:N5 | 1.332 |
| N5:C6 | 1.334 |
| C6:C7 | 1.389 |
| C7-C8 | 1.519 |
| C8-N9 | 1.451 |
| C8-N10 | 1.456 |
| C7:C11 | 1.400 |
| C11-C12 | 1.512 |
| C12-O13 | 1.404 |
| C11:N14 | 1.333 |
| C2-C15 | 1.537 |
| C15-S16 | 1.830 |
| S16-C17 | 1.812 |
| C17-C18 | 1.515 |
| C18-O19 | 1.412 |
| C18-C2 | 1.546 |
| N14:C4 | 1.330 |
| C1-H20 | 1.089 |
| C1-H21 | 1.087 |
| C1-H22 | 1.090 |
| C6-H23 | 1.083 |
| C8-H24 | 1.093 |
| N9-H25 | 1.013 |
| N9-H26 | 1.013 |
| N10-H27 | 1.012 |
| N10-H28 | 1.012 |
| C12-H29 | 1.095 |
| C12-H30 | 1.087 |
| O13-H31 | 0.967 |
| C15-H32 | 1.088 |
| C15-H33 | 1.083 |
| C17-H34 | 1.088 |
| C17-H35 | 1.087 |
| C18-H36 | 1.089 |
| O19-H37 | 0.962 |

| angle | value (degrees) |
| --- | --- |
| C1-C2-S3 | 103.9 |
| C1-C2-C15 | 109.5 |
| C1-C2-C18 | 110.7 |
| S3-C2-C15 | 113.7 |
| S3-C2-C18 | 110.9 |
| C15-C2-C18 | 108.2 |
| C2-S3-C4 | 105.2 |
| S3-C4-N5 | 113.3 |
| S3-C4-N14 | 120.2 |
| N5-C4-N14 | 126.5 |
| C4-N5-C6 | 115.2 |
| N5-C6-C7 | 124.0 |
| C6-C7-C8 | 123.0 |
| C6-C7-C11 | 115.5 |

C[C@]1([N+](=O)[O-])[C@@H](F)[C@@]1(F)OC(F)(F)F

| bond | length (Å) |
| --- | --- |
| C1-C2 | 1.501 |
| C2-N3 | 1.481 |
| N3=O4 | 1.219 |
| N3-O5 | 1.219 |
| C2-C6 | 1.518 |
| C6-F7 | 1.345 |
| C6-C8 | 1.500 |
| C8-F9 | 1.348 |
| C8-O10 | 1.368 |
| O10-C11 | 1.371 |
| C11-F12 | 1.314 |
| C11-F13 | 1.324 |
| C11-F14 | 1.326 |
| C8-C2 | 1.493 |
| C1-H15 | 1.087 |
| C1-H16 | 1.088 |
| C1-H17 | 1.088 |
| C6-H18 | 1.081 |

| angle | value (degrees) |
| --- | --- |
| C1-C2-N3 | 111.9 |
| C1-C2-C6 | 120.3 |
| C1-C2-C8 | 120.8 |
| N3-C2-C6 | 117.7 |
| N3-C2-C8 | 117.3 |
| C6-C2-C8 | 59.8 |
| C2-N3-O4 | 116.7 |
| C2-N3-O5 | 116.6 |
| O4-N3-O5 | 126.6 |
| C2-C6-F7 | 118.8 |
| C2-C6-C8 | 59.3 |
| F7-C6-C8 | 116.9 |
| C6-C8-F9 | 118.6 |
| C6-C8-O10 | 119.3 |

C[C@]1([N+](=O)[O-])[C@H](/N=N\[C@@H]2S[C@@]2(NN)[C@@H](C=O)CNN)[C@H]1S(C)(=O)=O

| bond | length (Å) |
| --- | --- |
| C1-C2 | 1.503 |
| C2-N3 | 1.491 |
| N3=O4 | 1.214 |
| N3-O5 | 1.224 |
| C2-C6 | 1.478 |
| C6-N7 | 1.460 |
| N7=N8 | 1.247 |
| N8-C9 | 1.435 |
| C9-S10 | 1.814 |
| S10-C11 | 1.811 |
| C11-N12 | 1.439 |
| N12-N13 | 1.437 |
| C11-C14 | 1.515 |
| C14-C15 | 1.516 |
| C15=O16 | 1.211 |
| C14-C17 | 1.536 |
| C17-N18 | 1.449 |
| N18-N19 | 1.433 |
| C6-C20 | 1.521 |
| C20-S21 | 1.763 |
| S21-C22 | 1.758 |
| S21=O23 | 1.436 |
| S21=O24 | 1.432 |
| C20-C2 | 1.503 |
| C11-C9 | 1.503 |
| C1-H25 | 1.088 |
| C1-H26 | 1.087 |
| C1-H27 | 1.087 |
| C6-H28 | 1.085 |
| C9-H29 | 1.079 |
| N12-H30 | 1.016 |
| N13-H31 | 1.018 |
| N13-H32 | 1.012 |
| C14-H33 | 1.099 |
| C15-H34 | 1.099 |
| C17-H35 | 1.091 |
| C17-H36 | 1.091 |
| N18-H37 | 1.013 |
| N19-H38 | 1.010 |
| N19-H39 | 1.016 |
| C20-H40 | 1.084 |
| C22-H41 | 1.088 |
| C22-H42 | 1.087 |
| C22-H43 | 1.087 |

| angle | value (degrees) |
| --- | --- |
| C1-C2-N3 | 111.0 |
| C1-C2-C6 | 122.0 |
| C1-C2-C20 | 119.2 |
| N3-C2-C6 | 117.2 |
| N3-C2-C20 | 118.1 |
| C6-C2-C20 | 61.3 |
| C2-N3-O4 | 118.1 |
| C2-N3-O5 | 115.8 |
| O4-N3-O5 | 126.0 |
| C2-C6-N7 | 116.9 |
| C2-C6-C20 | 60.2 |
| N7-C6-C20 | 121.1 |
| C6-N7-N8 | 119.7 |
| N7-N8-C9 | 120.5 |